**Deprotonation enthalpies of C=CC(=O)OCCC(=O)O (calculated, isolated molecules, 298.15 K, machine-learned potential, ±2 kJ/mol)**

ion formed: atom | deprotonation enthalpy (kJ/mol)
- C=CC(=O)OCCC(=O)[O-]: O | 1423.9
- C=CC(=O)OC[CH-]C(=O)O: C | 1490.7